Computed positions (Å) and forces (eV/Å, ±0.009), distorted molecules. Atoms in the order of the SMILES, hydrogens last

# CO/C(CB(O)O)=N/CCl

Energy above the relaxed shape: 0.286 eV

19
positions, forces
C 2.218 -0.130 -1.526 -1.141 -1.005 -0.668
O 1.554 0.379 -0.359 -0.167 -0.675 -0.303
C 0.447 -0.317 0.006 -0.424 -0.222 0.183
C -0.157 0.323 1.239 -0.338 -0.437 -1.358
B -0.838 1.737 0.880 1.111 -0.910 0.152
O -2.016 2.122 1.340 -1.258 0.534 0.390
O -0.180 2.631 0.140 1.610 0.247 -0.994
N 0.053 -1.331 -0.684 -0.134 0.525 0.839
C -1.108 -2.074 -0.210 0.570 3.038 0.595
Cl -2.687 -1.110 -0.435 0.789 -0.506 0.262
H 3.038 0.514 -1.701 0.859 0.485 0.011
H 2.515 -1.194 -1.408 -0.123 0.838 0.143
H 1.530 -0.086 -2.394 0.355 -0.034 0.534
H -0.854 -0.370 1.674 -0.345 -0.179 0.266
H 0.658 0.454 1.916 0.561 0.321 0.621
H -2.486 1.437 1.794 -0.322 -0.328 0.265
H 0.687 2.276 -0.158 -0.939 0.415 0.285
H -1.038 -2.360 0.830 -0.164 0.053 0.261
H -1.209 -2.881 -0.822 -0.501 -2.160 -1.481

# C=CC/C=C\[C@@H](O)C(F)(F)F

Energy above the relaxed shape: 7.921 eV

20
positions, forces
C -0.112 -3.606 -0.223 -3.942 12.200 6.188
C -0.120 -2.200 -0.429 -1.759 -6.012 5.481
C -0.623 -1.434 0.750 3.473 10.899 -10.941
C 0.482 -0.329 1.176 0.561 -22.800 5.346
C 0.621 0.753 0.893 5.333 24.393 -4.038
C -0.143 1.855 0.071 0.239 -0.014 4.738
O -0.020 3.176 0.790 4.145 -7.584 1.927
C 0.256 1.901 -1.292 -5.589 0.336 -2.828
F -0.420 2.894 -1.953 -1.311 0.306 0.146
F 1.403 2.234 -1.474 7.315 0.195 -0.889
F -0.131 0.780 -1.981 0.931 0.128 0.828
H 0.234 -4.070 -0.876 5.287 -7.966 -9.903
H -0.486 -3.987 0.642 -0.984 -1.109 2.070
H 0.341 -1.757 -1.192 1.425 1.718 -3.080
H -0.798 -1.885 1.500 -3.067 -6.149 9.373
H -1.375 -0.639 0.347 0.199 -1.947 1.059
H 1.598 -0.922 1.697 -3.629 1.647 -1.020
H 1.481 1.540 1.331 -1.398 -2.729 -0.835
H -1.069 1.440 0.152 -3.328 -0.014 -0.281
H -0.493 3.800 0.420 -3.901 4.507 -3.340